## Geometry (calculated, gas phase, Å, at the energy minimum)

21
C6H13OP
C 2.617 0.739 1.088
H 2.232 0.883 -1.895
H -3.592 -1.498 -0.478
C 1.284 0.771 -1.369
H 0.159 -0.850 1.945
H 1.095 -0.287 -1.187
H -1.021 1.571 0.453
H -1.208 -2.146 0.461
H 2.425 -0.332 1.021
H 0.492 1.166 -2.004
C -2.806 -1.364 -1.223
H -0.203 1.623 2.008
O -1.772 -0.535 -0.722
H 3.599 0.948 0.667
C -0.194 1.148 1.024
H -2.414 -2.340 -1.515
H 2.634 1.034 2.138
C -1.108 -1.073 0.338
C -0.363 -0.327 1.156
H -3.216 -0.866 -2.095
P 1.360 1.735 0.189
SMILES: CO/C=C\CP(C)C

27
C7H13F3O3Si
C 1.769 0.474 0.068
H 1.660 1.693 3.069
C 1.833 0.616 3.081
H 2.340 -2.292 1.726
H -1.383 0.379 -4.362
H 2.812 0.175 -0.020
H -1.317 -0.249 2.533
H 2.910 0.447 3.057
H 1.460 0.232 4.031
F -2.762 -1.427 -3.130
H 0.875 -2.528 0.773
C -2.740 -0.133 -2.814
H 1.715 1.561 0.020
F -2.879 -0.040 -1.490
C 1.276 -2.061 1.673
C 0.151 0.644 -1.621
Si 0.980 -0.221 1.647
F -3.801 0.446 -3.384
H 0.790 -2.522 2.534
O -0.226 1.723 -1.252
O 1.127 -0.084 -1.114
C -1.477 0.546 -3.293
H -1.542 1.607 -3.068
C -0.844 0.148 1.633
O -0.356 -0.046 -2.666
H -1.032 1.220 1.592
H -1.339 -0.307 0.774
SMILES: C[Si](C)(C)COC(=O)OCC(F)(F)F

21
C7H13Cl
H -1.474 2.962 -0.648
H -2.244 -0.529 -1.748
C -1.158 0.822 -0.448
C 1.667 -0.957 0.868
H -1.044 -1.333 -0.732
H 2.300 -0.836 -0.004
H 0.288 1.921 0.699
H -2.521 1.979 -1.676
C 2.021 -2.053 1.806
Cl 1.910 -3.654 0.991
H 0.971 1.049 -0.666
H -0.000 -0.298 1.933
H 1.346 -2.086 2.655
H 3.046 -1.979 2.158
H -1.868 0.731 0.380
C 0.629 -0.142 1.060
H -0.820 2.182 -2.090
C -1.517 2.059 -1.259
C 0.246 0.978 0.149
H -0.526 -0.384 -2.122
C -1.252 -0.432 -1.307
SMILES: CC(C)C/C=C/CCl

21
C7H13Cl
H 1.661 -0.768 0.724
H -2.864 0.354 1.576
H 1.451 -2.332 -0.062
H -2.313 -0.149 -0.655
C 0.951 -1.394 0.179
H 2.216 -1.293 -2.250
H -0.465 1.148 -1.682
H -0.199 -1.343 -1.625
H 1.355 0.092 -2.924
H 2.374 0.292 -1.497
C 0.491 -0.685 -1.088
C 1.675 -0.382 -1.996
Cl -0.588 0.155 3.532
H 0.394 1.249 -0.157
C -1.885 0.636 1.210
H 0.119 -1.610 0.847
C -1.561 0.353 -0.055
C -0.262 0.609 -0.752
C -1.000 1.300 2.204
H -0.058 1.629 1.783
H -1.493 2.138 2.688
SMILES: CC(C)C/C=C\CCl

43
C14H22BNO5
H 2.920 0.980 2.179
C 2.310 -1.853 3.522
H 0.961 1.773 -4.392
H -2.276 2.157 -2.959
H 2.829 -2.805 3.398
H -2.008 0.695 -5.628
H -0.466 -0.586 2.905
H -0.429 -0.098 -3.840
H -0.466 -2.624 3.755
H 0.011 2.854 -3.345
H 0.682 -1.105 4.739
H 2.286 1.251 0.121
O -2.683 -1.927 1.185
O 0.294 -3.056 4.163
H 1.157 -2.194 1.752
C 0.580 0.086 0.791
H 1.418 1.893 2.441
H -3.765 2.763 -4.903
C 0.801 0.994 -1.398
H -1.520 2.362 -5.340
C 0.438 1.851 -3.443
C -2.056 1.267 -3.557
H 1.655 -2.357 5.494
O -1.304 -1.095 2.843
O 1.416 1.684 -2.393
B -1.582 -1.195 1.516
H 2.691 -1.372 1.462
C -0.415 0.450 -1.778
C 1.831 -1.432 2.143
H -2.111 -0.672 -1.148
H -2.809 -2.024 0.242
C -0.651 0.783 -3.229
C -2.225 1.582 -5.033
C -1.144 -0.275 -0.856
C -0.673 -0.469 0.453
C 1.328 0.823 -0.131
N 1.101 -0.146 2.116
C 1.205 -2.048 4.550
H -2.786 0.505 -3.280
H 3.045 -1.145 3.912
C 1.921 0.948 2.630
O -3.552 1.949 -5.363
H 2.040 0.830 3.704
SMILES: CN(CCCO)c1cc2c(cc1B(O)O)[C@@H](CCO)CO2

28
C13H11NO2S
N 3.606 1.034 3.717
H -2.057 -0.911 -2.257
C -1.454 -1.080 0.339
C -0.548 0.023 -0.107
H 1.471 -1.648 0.660
H -0.977 -2.022 0.584
C -2.253 -0.461 -4.882
C -2.776 -0.948 0.426
H -0.097 2.285 1.304
H -4.032 -0.781 -6.254
S 0.251 -0.384 -1.710
H -0.229 0.148 -4.493
H -3.402 -1.766 0.750
H -1.124 0.937 -0.252
C 2.550 0.776 2.729
O 3.611 2.124 4.268
H 3.255 -1.202 2.334
O 4.412 0.140 3.930
C 0.561 0.288 0.879
C -1.129 -0.246 -4.037
C 2.513 -0.457 2.097
H -3.263 -0.013 0.179
C 1.510 -0.695 1.169
C 0.632 1.519 1.529
C -3.198 -0.629 -5.615
C 1.628 1.774 2.462
H 1.697 2.720 2.976
C -1.159 -0.525 -2.724
SMILES: C#C/C=C/S[C@@H](C=C)c1ccc([N+](=O)[O-])cc1